Calculated electron affinities of radicals (isolated molecules, 298.15 K, ±2 kJ/mol):

radical: anion; electron affinity (kJ/mol)
- [C]#CCC=COC(C=C)CC(C)=O: [C-]#CCC=COC(C=C)CC(C)=O; 311
- C#CCC=COC([CH]C(C)=O)C=C: C#CCC=COC(C=C)[CH-]C(C)=O; 215
- C#CCC=COC(C=C)CC([CH2])=O: C#CCC=COC(C=C)CC([CH2-])=O; 219
- CCOc1cc(CC[O])ccc1C(F)F: CCOc1cc(CC[O-])ccc1C(F)F; 232
- CC(=O)[N]COC(=O)C(O)C#N: CC(=O)[N-]COC(=O)C(O)C#N; 354
- CC(=O)NCOC(=O)[C](O)C#N: CC(=O)NCOC(=O)[C-](O)C#N; 251
- CC(=O)NCOC(=O)C([O])C#N: CC(=O)NCOC(=O)C([O-])C#N; 333
- [NH]C(=O)c1cccc(C(=O)NCCO)c1: [NH-]C(=O)c1cccc(C(=O)NCCO)c1; 315
- NC(=O)c1cccc(C(=O)[N]CCO)c1: NC(=O)c1cccc(C(=O)[N-]CCO)c1; 340
- NC(=O)c1cccc(C(=O)NCC[O])c1: NC(=O)c1cccc(C(=O)NCC[O-])c1; 261
- [CH2]S(=O)(=O)CC=NC[N+](=O)[O-]: [CH2-]S(=O)(=O)CC=NC[N+](=O)[O-]; 267
- CS(=O)(=O)[CH]C=NC[N+](=O)[O-]: CS(=O)(=O)[CH-]C=NC[N+](=O)[O-]; 327
- N#C[CH]c1cnn[nH]1: N#C[CH-]c1cnn[nH]1; 232
- N#CCC1=CN=N[N]1: N#CCc1cnn[n-]1; 381
- COc1ccc(C[CH]C=O)cc1: COc1ccc(C[CH-]C=O)cc1; 189
- CN(C)c1cccc(S(=O)(=O)[N]CC(N)=O)c1: CN(C)c1cccc(S(=O)(=O)[N-]CC(N)=O)c1; 341
- CN(C)c1cccc(S(=O)(=O)N[CH]C(N)=O)c1: CN(C)c1cccc(S(=O)(=O)N[CH-]C(N)=O)c1; 205
- CN(C)c1cccc(S(=O)(=O)NCC([NH])=O)c1: CN(C)c1cccc(S(=O)(=O)NCC([NH-])=O)c1; 353
- [NH]CNCN: [NH-]CNCN; 121
- NC[N]CN: NC[N-]CN; 106
- O=S(=O)([N]c1ccnnc1)c1ccc2ccccc2n1: O=S(=O)([N-]c1ccnnc1)c1ccc2ccccc2n1; 383
- COCCCC[CH]C(C)=O: COCCCC[CH-]C(C)=O; 172
- [CH2]C(=O)CCCCCOC: [CH2-]C(=O)CCCCCOC; 195